Calculated bond dissociation enthalpies of CC(C)(C)CCCCCO (isolated molecules, 298.15 K, machine-learned potential, ±0.02 eV)

bond,radicals formed,bond dissociation enthalpy (eV)
O-H,CC(C)(C)CCCCC[O] + [H],4.533
C-H,[CH2]C(C)(C)CCCCCO + [H],4.447
C-H,CC(C)(C)[CH]CCCCO + [H],4.309
C-H,CC(C)(C)CCC[CH]CO + [H],4.309
C-H,CC(C)(C)C[CH]CCCO + [H],4.267
C-H,CC(C)(C)CC[CH]CCO + [H],4.262
C-H,CC(C)(C)CCCC[CH]O + [H],4.117
C-O,[CH2]CCCCC(C)(C)C + [OH],4.075
C-C,[CH2]CCC(C)(C)C + [CH2]CO,3.867
C-C,[CH2]C(C)(C)C + [CH2]CCCO,3.849
C-C,[CH2]CC(C)(C)C + [CH2]CCO,3.827
C-C,[CH3] + C[C](C)CCCCCO,3.765
C-C,[CH2]CCCC(C)(C)C + [CH2]O,3.736
C-C,C[C](C)C + [CH2]CCCCO,3.718